Reaction energies (computed, gas phase, 298.15 K, machine-learned potential, ±3 kJ/mol):

reaction	type	reaction enthalpy (kJ/mol)
COC1CCCCC1OC + ClCl = COC1CCCCC1(Cl)OC + Cl	chlorination of a saturated carbon	-147.1
COC1CCCCC1OC(C)=O + ClCl = COC1CCC(Cl)CC1OC(C)=O + Cl	chlorination of a saturated carbon	-134.1